# Calculated heats of reaction (isolated molecules, 298.15 K, ±3 kJ/mol)

{"reaction": "CC#CC1CCN1 + C → C#CC1CCN1 + CC", "type": "exchange of groups with methane", "reaction_enthalpy_kj_per_mol": 29, "gibbs_energy_of_reaction_kj_per_mol": 30, "log10_k": -5.3}
{"reaction": "CC#CC1CCN1 + C → C#CC + CC1CCN1", "type": "exchange of groups with methane", "reaction_enthalpy_kj_per_mol": 17, "gibbs_energy_of_reaction_kj_per_mol": 17, "log10_k": -2.9}
{"reaction": "CC#CC1CCN1 + [H][H] → CC=CC1CCN1", "type": "hydrogenation of the C#C bond to C=C", "reaction_enthalpy_kj_per_mol": -169, "gibbs_energy_of_reaction_kj_per_mol": -128, "log10_k": 22.4}
{"reaction": "CC#CC1CCN1 + ClCl → ClCC#CC1CCN1 + Cl", "type": "chlorination of a saturated carbon", "reaction_enthalpy_kj_per_mol": -102, "gibbs_energy_of_reaction_kj_per_mol": -98, "log10_k": 17.2}
{"reaction": "CC#CC1CCN1 + ClCl → CC#CC1CC(Cl)N1 + Cl", "type": "chlorination of a saturated carbon", "reaction_enthalpy_kj_per_mol": -143, "gibbs_energy_of_reaction_kj_per_mol": -141, "log10_k": 24.6}
{"reaction": "CP(C)C1CNC1=O + ClCl → CP(CCl)C1CNC1=O + Cl", "type": "chlorination of a saturated carbon", "reaction_enthalpy_kj_per_mol": -110, "gibbs_energy_of_reaction_kj_per_mol": -108, "log10_k": 18.9}
{"reaction": "CP(C)C1CNC1=O + ClCl → CP(C)C1(Cl)CNC1=O + Cl", "type": "chlorination of a saturated carbon", "reaction_enthalpy_kj_per_mol": -116, "gibbs_energy_of_reaction_kj_per_mol": -113, "log10_k": 19.8}
{"reaction": "NCc1ccc2nc(O)[nH]c2c1 + ClCl → NCc1cc2[nH]c(O)nc2cc1Cl + Cl", "type": "chlorination of the aromatic ring", "reaction_enthalpy_kj_per_mol": -124, "gibbs_energy_of_reaction_kj_per_mol": -120, "log10_k": 21.0}
{"reaction": "NCc1ccc2nc(O)[nH]c2c1 + ClCl → NCc1ccc2nc(O)[nH]c2c1Cl + Cl", "type": "chlorination of the aromatic ring", "reaction_enthalpy_kj_per_mol": -127, "gibbs_energy_of_reaction_kj_per_mol": -124, "log10_k": 21.6}
{"reaction": "NCc1ccc2nc(O)[nH]c2c1 + O[N+](=O)[O-] → NCc1cc([N+](=O)[O-])c2nc(O)[nH]c2c1 + O", "type": "nitration of the aromatic ring with nitric acid", "reaction_enthalpy_kj_per_mol": -113, "gibbs_energy_of_reaction_kj_per_mol": -107, "log10_k": 18.8}
{"reaction": "NCc1ccc2nc(O)[nH]c2c1 + C → CN + Cc1ccc2nc(O)[nH]c2c1", "type": "exchange of groups with methane", "reaction_enthalpy_kj_per_mol": 19, "gibbs_energy_of_reaction_kj_per_mol": 9, "log10_k": -1.5}
{"reaction": "NCc1ccc2nc(O)[nH]c2c1 + O[N+](=O)[O-] → NCc1ccc2nc(O)[nH]c2c1[N+](=O)[O-] + O", "type": "nitration of the aromatic ring with nitric acid", "reaction_enthalpy_kj_per_mol": -131, "gibbs_energy_of_reaction_kj_per_mol": -121, "log10_k": 21.2}
{"reaction": "NCc1ccc2nc(O)[nH]c2c1 + ClCl → NC(Cl)c1ccc2nc(O)[nH]c2c1 + Cl", "type": "chlorination of a saturated carbon", "reaction_enthalpy_kj_per_mol": -143, "gibbs_energy_of_reaction_kj_per_mol": -138, "log10_k": 24.2}